# Interaction energies (computed, isolated molecules, molecules kept rigid in the shapes that they have in contact, zero with the same shapes far apart, from a machine-learned potential, ±0.004 eV)

## O=C(Br)CCF and CNC, Br···N

distance (Å),energy (eV)
3.16,-0.226
3.36,-0.291
3.56,-0.307
3.76,-0.297
3.96,-0.275
4.26,-0.233
4.56,-0.192
5.06,-0.136
5.56,-0.094
6.56,-0.042
7.56,-0.020
9.56,-0.005

## COCCP and Clc1ccccc1, C···Cl

distance (Å),energy (eV)
3.33,-0.063
3.53,-0.145
3.73,-0.163
3.93,-0.153
4.13,-0.132
4.43,-0.099
4.73,-0.073
5.23,-0.043
5.73,-0.026
6.73,-0.010
7.73,-0.005
9.73,-0.001

## C=C=CN and c1cc[nH]c1, N···H

distance (Å),energy (eV)
1.69,-0.112
1.89,-0.258
2.09,-0.291
2.29,-0.273
2.49,-0.239
2.79,-0.183
3.09,-0.137
3.59,-0.085
4.09,-0.055
5.09,-0.025
6.09,-0.013
8.09,-0.005

## CP(C)CC=O and Nc1ccccc1, P···C

distance (Å),energy (eV)
3.20,-0.246
3.40,-0.369
3.60,-0.399
3.80,-0.381
4.00,-0.343
4.30,-0.276
4.60,-0.215
5.10,-0.141
5.60,-0.093
6.60,-0.044
7.60,-0.024
9.60,-0.010

## C=NC[N+](=O)[O-] and CC(C)=O, C···O

distance (Å),energy (eV)
2.71,-0.160
2.91,-0.288
3.11,-0.316
3.31,-0.300
3.51,-0.267
3.81,-0.213
4.11,-0.166
4.61,-0.111
5.11,-0.077
6.11,-0.040
7.11,-0.024
9.11,-0.011

## O=S(=O)(O)CS and COC, H···O

distance (Å),energy (eV)
1.18,-0.088
1.38,-0.575
1.58,-0.674
1.78,-0.625
1.98,-0.530
2.28,-0.387
2.58,-0.275
3.08,-0.158
3.58,-0.096
4.58,-0.042
5.58,-0.021
7.58,-0.008